Computed reaction enthalpies from bond strengths (isolated molecules, 298.15 K, bond dissociation enthalpies in kJ/mol, ±2 kJ/mol)

CNC1NCC(C#N)S1 + Cl (hydrogen chloride) -> CNC1NCC(Cl)(C#N)S1 + [H][H] (hydrogen); broken C-H in CNC1NCC(C#N)S1 352, Cl-H in Cl (hydrogen chloride) 431; formed C-Cl in CNC1NCC(Cl)(C#N)S1 269, H-H in [H][H] (hydrogen) 435; ΔH 783 - 704 = 79 kJ/mol